# Calculated vibrations of CS[C@H]1CCCC[C@@H]1/C=C/c1n[nH]c2cnc(Cl)cc12, C15H18ClN3S (gas phase, harmonic)

Frequencies (harmonic, cm-1): 17, 28, 42, 60, 86, 101, 123, 130, 174, 183, 199, 214, 230, 257, 308, 329, 337, 345, 366, 381, 384, 414, 433, 435, 455, 501, 535, 567, 618, 638, 696, 716, 725, 758, 781, 808, 814, 828, 842, 866, 879, 898, 918, 920, 930, 954, 973, 979, 987, 1000, 1054, 1068, 1080, 1084, 1118, 1129, 1136, 1163, 1182, 1226, 1242, 1254, 1267, 1289, 1302, 1306, 1313, 1314, 1333, 1337, 1345, 1358, 1360, 1372, 1379, 1390, 1400, 1448, 1452, 1479, 1480, 1487, 1492, 1493, 1497, 1508, 1522, 1603, 1651, 1710, 2987, 3017, 3020, 3023, 3025, 3032, 3045, 3074, 3078, 3082, 3092, 3130, 3144, 3178, 3181, 3188, 3215, 3694
Zero-point energy: 194.4 kcal/mol
Entropy at 298.15 K (vibrations below 60 cm^-1 counted as 60): 586.3 J/(mol K)
Rotational constants (GHz): 0.440, 0.160, 0.121